Bond dissociation enthalpy by substituent, calculated (isolated molecules, 298.15 K, ±2 kJ/mol):

substituent      molecule                                             product                       bond dissociation enthalpy (kJ/mol)
4-methoxyphenyl  2-(4-methoxyphenyl)thiophene (COc1ccc(-c2cccs2)cc1)  COc1ccc(-c2[c]ccs2)cc1 + [H]  481.3
isopropenyl      2-isopropenylthiophene (C=C(C)c1cccs1)               C=C(C)c1[c]ccs1 + [H]         481.3
4-fluorophenyl   2-(4-fluorophenyl)thiophene (Fc1ccc(-c2cccs2)cc1)    Fc1ccc(-c2[c]ccs2)cc1 + [H]   481.6
propargyl        2-propargylthiophene (C#CCc1cccs1)                   C#CCc1[c]ccs1 + [H]           483.2
formyl           2-formylthiophene (O=Cc1cccs1)                       O=Cc1[c]ccs1 + [H]            485.5
2-furyl          2-(2-furyl)thiophene (c1coc(-c2cccs2)c1)             [c]1ccsc1-c1ccco1 + [H]       485.5
methylsulfonyl   2-methylsulfonylthiophene (CS(=O)(=O)c1cccs1)        CS(=O)(=O)c1[c]ccs1 + [H]     491.0
nitro            2-nitrothiophene (O=[N+]([O-])c1cccs1)               O=[N+]([O-])c1[c]ccs1 + [H]   495.4

substituent    molecule          product                    bond dissociation enthalpy (kJ/mol)
carboxymethyl  O=C(O)CCCCC(=O)O  O=C(O)[CH]CCCC(=O)O + [H]  388.9
cyclopropyl    O=C(O)CCCC1CC1    O=C(O)[CH]CCC1CC1 + [H]    392.5
methylthio     CSCCCC(=O)O       CSCC[CH]C(=O)O + [H]       393.3
hydroxy        O=C(O)CCCO        O=C(O)[CH]CCO + [H]        393.9
methoxy        COCCCC(=O)O       COCC[CH]C(=O)O + [H]       394.2
H              CCCC(=O)O         CC[CH]C(=O)O + [H]         394.2
acetyl         CC(=O)CCCC(=O)O   CC(=O)CC[CH]C(=O)O + [H]   394.3
carboxy        O=C(O)CCCC(=O)O   O=C(O)[CH]CCC(=O)O + [H]   395.9